Electron affinities of radicals, calculated (isolated molecules, 298.15 K, machine-learned potential, ±2 kJ/mol):

| radical | anion | electron affinity (kJ/mol) |
| --- | --- | --- |
| [CH2]C(=O)NN1CCC(C#N)CC1=O | [CH2-]C(=O)NN1CCC(C#N)CC1=O | 215.1 |
| CC(=O)[N]N1CCC(C#N)CC1=O | CC(=O)[N-]N1CCC(C#N)CC1=O | 283.1 |
| CC(=O)NN1CC[C](C#N)CC1=O | CC(=O)NN1CC[C-](C#N)CC1=O | 188.8 |
| CC(=O)NN1CCC(C#N)[CH]C1=O | CC(=O)NN1CCC(C#N)[CH-]C1=O | 244.5 |
| CCC[N]S(=O)(=O)c1cccc(C(C)=O)c1 | CCC[N-]S(=O)(=O)c1cccc(C(C)=O)c1 | 329.6 |
| [CH2]C(=O)c1cccc(S(=O)(=O)NCCC)c1 | [CH2-]C(=O)c1cccc(S(=O)(=O)NCCC)c1 | 245.0 |
| [CH2]C(=O)Nc1ccc(N(C)C)s1 | [CH2-]C(=O)Nc1ccc(N(C)C)s1 | 187.2 |
| CC(=O)[N]c1ccc(N(C)C)s1 | CC(=O)[N-]c1ccc(N(C)C)s1 | 199.6 |
| [C]#Cc1ccc(C(=O)O)[nH]1 | [C-]#Cc1ccc(C(=O)O)[nH]1 | 320.7 |
| C#Cc1ccc(C([O])=O)[nH]1 | C#Cc1ccc(C(=O)[O-])[nH]1 | 376.8 |
| C#CC1=CC=C(C(=O)O)[N]1 | C#Cc1ccc(C(=O)O)[n-]1 | 322.9 |
| [O]CCCCCC1CC1 | [O-]CCCCCC1CC1 | 179.2 |
| N#C[CH]NC(=O)c1cccc(O)c1 | N#C[CH-]NC(=O)c1cccc(O)c1 | 177.4 |
| N#CC[N]C(=O)c1cccc(O)c1 | N#CC[N-]C(=O)c1cccc(O)c1 | 355.0 |
| N#CCNC(=O)c1cccc([O])c1 | N#CCNC(=O)c1cccc([O-])c1 | 275.5 |
| CP(C)Cc1cccc([CH]C#N)c1 | CP(C)Cc1cccc([CH-]C#N)c1 | 199.2 |
| [NH]c1ccc(CCCCl)cc1 | [NH-]c1ccc(CCCCl)cc1 | 166.1 |
| COc1ccc2c(c1)[N]C(Br)=N2 | COc1ccc2nc(Br)[n-]c2c1 | 309.6 |
| CCC[N]C(=O)NCC=O | CCC[N-]C(=O)NCC=O | 262.5 |
| CCCNC(=O)[N]CC=O | CCCNC(=O)[N-]CC=O | 271.7 |
| CCCNC(=O)N[CH]C=O | CCCNC(=O)N[CH-]C=O | 194.4 |